# Bond dissociation enthalpy by substituent, computed (gas phase, 298.15 K, ±3 kJ/mol)

substituent,molecule,product,bond dissociation enthalpy (kJ/mol)
isopropyl,COC(=O)c1cccc2ccc(C(C)C)cc12,COC(=O)c1cc[c]c2ccc(C(C)C)cc12 + [H],472.4
methyl,COC(=O)c1cccc2ccc(C)cc12,COC(=O)c1cc[c]c2ccc(C)cc12 + [H],472.5
vinyl,C=Cc1ccc2cccc(C(=O)OC)c2c1,C=Cc1ccc2[c]ccc(C(=O)OC)c2c1 + [H],472.9
hydroxymethyl,COC(=O)c1cccc2ccc(CO)cc12,COC(=O)c1cc[c]c2ccc(CO)cc12 + [H],472.9
fluoro,COC(=O)c1cccc2ccc(F)cc12,COC(=O)c1cc[c]c2ccc(F)cc12 + [H],473.1
acetoxy,COC(=O)c1cccc2ccc(OC(C)=O)cc12,COC(=O)c1cc[c]c2ccc(OC(C)=O)cc12 + [H],473.2
formyl,COC(=O)c1cccc2ccc(C=O)cc12,COC(=O)c1cc[c]c2ccc(C=O)cc12 + [H],474.0
nitro,COC(=O)c1cccc2ccc([N+](=O)[O-])cc12,COC(=O)c1cc[c]c2ccc([N+](=O)[O-])cc12 + [H],474.6

substituent,molecule,product,bond dissociation enthalpy (kJ/mol)
ethyl,CCc1ccc2ccc([N+](=O)[O-])cc2n1,CCc1c[c]c2ccc([N+](=O)[O-])cc2n1 + [H],471.2
dimethylamino,CN(C)c1ccc2ccc([N+](=O)[O-])cc2n1,CN(C)c1c[c]c2ccc([N+](=O)[O-])cc2n1 + [H],471.3
carbamoyl,NC(=O)c1ccc2ccc([N+](=O)[O-])cc2n1,NC(=O)c1c[c]c2ccc([N+](=O)[O-])cc2n1 + [H],473.1
methoxycarbonyl,COC(=O)c1ccc2ccc([N+](=O)[O-])cc2n1,COC(=O)c1c[c]c2ccc([N+](=O)[O-])cc2n1 + [H],473.2
hydroxymethyl,O=[N+]([O-])c1ccc2ccc(CO)nc2c1,O=[N+]([O-])c1ccc2[c]cc(CO)nc2c1 + [H],473.2
ethynyl,C#Cc1ccc2ccc([N+](=O)[O-])cc2n1,C#Cc1c[c]c2ccc([N+](=O)[O-])cc2n1 + [H],473.3
methylsulfonyl,CS(=O)(=O)c1ccc2ccc([N+](=O)[O-])cc2n1,CS(=O)(=O)c1c[c]c2ccc([N+](=O)[O-])cc2n1 + [H],473.7
carboxy,O=C(O)c1ccc2ccc([N+](=O)[O-])cc2n1,O=C(O)c1c[c]c2ccc([N+](=O)[O-])cc2n1 + [H],474.6

substituent,molecule,product,bond dissociation enthalpy (kJ/mol)
methylthio,CSC(NC(=O)c1ccccc1)C(C)(C)C,CSC([N]C(=O)c1ccccc1)C(C)(C)C + [H],431.9
tert-butyl,CC(C)(C)C(NC(=O)c1ccccc1)C(C)(C)C,CC(C)(C)C([N]C(=O)c1ccccc1)C(C)(C)C + [H],437.7
cyclopropyl,CC(C)(C)C(NC(=O)c1ccccc1)C1CC1,CC(C)(C)C([N]C(=O)c1ccccc1)C1CC1 + [H],438.3
ethyl,CCC(NC(=O)c1ccccc1)C(C)(C)C,CCC([N]C(=O)c1ccccc1)C(C)(C)C + [H],438.8
acetamido,CC(=O)NC(NC(=O)c1ccccc1)C(C)(C)C,CC(=O)NC([N]C(=O)c1ccccc1)C(C)(C)C + [H],439.8
H,CC(C)(C)CNC(=O)c1ccccc1,CC(C)(C)C[N]C(=O)c1ccccc1 + [H],441.8
carboxy,CC(C)(C)C(NC(=O)c1ccccc1)C(=O)O,CC(C)(C)C([N]C(=O)c1ccccc1)C(=O)O + [H],452.2
nitro,CC(C)(C)C(NC(=O)c1ccccc1)[N+](=O)[O-],CC(C)(C)C([N]C(=O)c1ccccc1)[N+](=O)[O-] + [H],454.2